Computed bond dissociation enthalpy by substituent (gas phase, 298.15 K, ±0.5 kcal/mol)

substituent,molecule,product,bond dissociation enthalpy (kcal/mol)
benzyl,C=CC(C=O)Cc1ccccc1,C=[C]C(C=O)Cc1ccccc1 + [H],108.1
carbamoyl,C=CC(C=O)C(N)=O,C=[C]C(C=O)C(N)=O + [H],108.2
4-chlorophenyl,C=CC(C=O)c1ccc(Cl)cc1,C=[C]C(C=O)c1ccc(Cl)cc1 + [H],108.3
cyanomethyl,C=CC(C=O)CC#N,C=[C]C(C=O)CC#N + [H],109.4
phenoxy,C=CC(C=O)Oc1ccccc1,C=[C]C(C=O)Oc1ccccc1 + [H],110.4

substituent,molecule,product,bond dissociation enthalpy (kcal/mol)
cyano,N#CCC(N)CN,N#C[CH]C(N)CN + [H],93.6
tert-butyl,CC(C)(C)CC(N)CN,CC(C)(C)[CH]C(N)CN + [H],98.7
carboxymethyl,NCC(N)CCC(=O)O,NCC(N)[CH]CC(=O)O + [H],100.1
fluoro,NCC(N)CF,NCC(N)[CH]F + [H],100.6
H,CC(N)CN,[CH2]C(N)CN + [H],102.0

substituent,molecule,product,bond dissociation enthalpy (kcal/mol)
ethynyl,C#CCOC(=O)OCC,C#C[CH2] + CCOC([O])=O,74.4
propynyl,CC#CCOC(=O)OCC,[CH2]C#CC + CCOC([O])=O,74.7
acetyl,CCOC(=O)OCC(C)=O,CCOC([O])=O + [CH2]C(C)=O,82.0
methylsulfinyl,CCOC(=O)OCS(C)=O,CCOC([O])=O + [CH2]S(C)=O,85.4
methylsulfonyl,CCOC(=O)OCS(C)(=O)=O,CCOC([O])=O + [CH2]S(C)(=O)=O,87.6